Conformers (computed, gas phase, atoms numbered as in the SMILES, hydrogens last, ±0.1 kcal/mol)

C#C/C=C\CC(N)=O

conformer: shape | ΔE (kcal/mol)
1: C3-C4-C5-C6 95°; C4-C5-C6-N7 -82°; C5-C6-N7-H14 11° | 0.00
2: C3-C4-C5-C6 104°; C4-C5-C6-N7 -39°; C5-C6-N7-H14 -173° | 0.60
3: C3-C4-C5-C6 127°; C4-C5-C6-N7 -121°; C5-C6-N7-H14 174° | 0.93
4: C3-C4-C5-C6 139°; C4-C5-C6-N7 -146°; C5-C6-N7-H14 180° | 1.01

C#Cc1ncoc1C(=O)CC(=O)c1ccncc1

1: O6-C7-C8-O9 2°; C7-C8-C10-C11 72°; C8-C10-C11-O12 9°; C10-C11-C13-C14 174° | 0.00
2: O6-C7-C8-O9 -1°; C7-C8-C10-C11 175°; C8-C10-C11-O12 108°; C10-C11-C13-C14 -1° | 1.66
3: O6-C7-C8-O9 -175°; C7-C8-C10-C11 73°; C8-C10-C11-O12 -108°; C10-C11-C13-C14 0° | 1.75
4: O6-C7-C8-O9 -178°; C7-C8-C10-C11 71°; C8-C10-C11-O12 2°; C10-C11-C13-C14 177° | 1.76

CC(C)(C)C1CCN(C(=O)O)CC1

1: C1-C2-C5-C6 58°; C7-N8-C9-O10 -9°; N8-C9-O11-H28 178° | 0.00
2: C1-C2-C5-C6 -63°; C7-N8-C9-O10 179°; N8-C9-O11-H28 180° | 0.00
3: C1-C2-C5-C6 -176°; C7-N8-C9-O10 6°; N8-C9-O11-H28 -179° | 3.97
4: C1-C2-C5-C6 -64°; C7-N8-C9-O10 149°; N8-C9-O11-H28 -11° | 7.53

O=C(O)/C=C/C=C\c1ccccc1

1: O1-C2-O3-H14 0°; O1-C2-C4-C5 -1°; C4-C5-C6-C7 -175°; C6-C7-C8-C9 39° | 0.00
2: O1-C2-O3-H14 0°; O1-C2-C4-C5 -178°; C4-C5-C6-C7 175°; C6-C7-C8-C9 -40° | 0.31
3: O1-C2-O3-H14 0°; O1-C2-C4-C5 -1°; C4-C5-C6-C7 -37°; C6-C7-C8-C9 -45° | 4.13
4: O1-C2-O3-H14 0°; O1-C2-C4-C5 180°; C4-C5-C6-C7 -37°; C6-C7-C8-C9 -45° | 4.59

O=C(O)/C=C\C=C/c1ccccc1

1: O1-C2-O3-H14 0°; O1-C2-C4-C5 -1°; C4-C5-C6-C7 172°; C6-C7-C8-C9 -40° | 0.00
2: O1-C2-O3-H14 0°; O1-C2-C4-C5 178°; C4-C5-C6-C7 171°; C6-C7-C8-C9 -41° | 1.39
3: O1-C2-O3-H14 -2°; O1-C2-C4-C5 20°; C4-C5-C6-C7 50°; C6-C7-C8-C9 41° | 6.00

OC[C@@H]1O[C@@H]1c1ccc(C(F)(F)F)cc1

1: H16-O1-C2-C3 60°; O1-C2-C3-O4 -73°; O4-C5-C6-C7 -178°; C8-C9-C10-F11 -154° | 0.00
2: H16-O1-C2-C3 -71°; O1-C2-C3-O4 157°; O4-C5-C6-C7 -176°; C8-C9-C10-F11 163° | 0.41
3: H16-O1-C2-C3 77°; O1-C2-C3-O4 164°; O4-C5-C6-C7 -177°; C8-C9-C10-F11 111° | 1.58
4: H16-O1-C2-C3 -43°; O1-C2-C3-O4 34°; O4-C5-C6-C7 -150°; C8-C9-C10-F11 155°; hydrogen bond O1-H···O4 2.30 Å | 1.79
5: H16-O1-C2-C3 -65°; O1-C2-C3-O4 -78°; O4-C5-C6-C7 1°; C8-C9-C10-F11 -11° | 1.97